Reaction thermochemistry (computed, gas phase, 298.15 K, from a machine-learned potential, ±0.8 kcal/mol):

reaction: type | reaction enthalpy (kcal/mol) | Gibbs energy of reaction (kcal/mol) | log10 K
C#Cc1nc2ccc(NC(C)=O)cc2[nH]1 + C = C#Cc1nc2ccc(NC=O)cc2[nH]1 + CC: exchange of groups with methane | 8.6 | 8.5 | -6.2
C#Cc1nc2ccc(NC(C)=O)cc2[nH]1 + C = C#C + CC(=O)Nc1ccc2nc(C)[nH]c2c1: exchange of groups with methane | 3.6 | 3.1 | -2.3
C#Cc1nc2ccc(NC(C)=O)cc2[nH]1 + ClCl = C#Cc1nc2ccc(NC(C)=O)c(Cl)c2[nH]1 + Cl: chlorination of the aromatic ring | -28.4 | -27.7 | 20.3
C#Cc1nc2ccc(NC(C)=O)cc2[nH]1 + ClCl = C#Cc1nc2ccc(NC(=O)CCl)cc2[nH]1 + Cl: chlorination of a saturated carbon | -27.0 | -25.6 | 18.8
C#Cc1nc2ccc(NC(C)=O)cc2[nH]1 + O = C#Cc1nc2ccc(N)cc2[nH]1 + CC(=O)O: hydrolysis of the C(=O)-N bond | 2.7 | 1.3 | -1.0
C#Cc1nc2ccc(NC(C)=O)cc2[nH]1 + ClCl = C#Cc1nc2cc(Cl)c(NC(C)=O)cc2[nH]1 + Cl: chlorination of the aromatic ring | -29.6 | -29.0 | 21.2
C#Cc1nc2ccc(NC(C)=O)cc2[nH]1 + O[N+](=O)[O-] = C#Cc1nc2ccc(NC(C)=O)c([N+](=O)[O-])c2[nH]1 + O: nitration of the aromatic ring with nitric acid | -31.8 | -29.5 | 21.6
C#Cc1nc2ccc(NC(C)=O)cc2[nH]1 + [H][H] = C=Cc1nc2ccc(NC(C)=O)cc2[nH]1: hydrogenation of the C#C bond to C=C | -44.9 | -36.1 | 26.5
Nc1ccc(C2C=CC2)cc1 + O = Nc1ccc(C2CCC2O)cc1: addition of water to the C=C bond | -16.1 | -4.7 | 3.5
Nc1ccc(C2C=CC2)cc1 + ClCl = Nc1ccc(C2C=CC2Cl)cc1 + Cl: chlorination of a saturated carbon | -31.6 | -31.2 | 22.8
Nc1ccc(C2C=CC2)cc1 + ClCl = Nc1ccc(C2(Cl)C=CC2)cc1 + Cl: chlorination of a saturated carbon | -31.1 | -30.4 | 22.3
Nc1ccc(C2C=CC2)cc1 + [H][H] = Nc1ccc(C2CCC2)cc1: hydrogenation of the C=C bond | -32.2 | -23.3 | 17.1
Nc1ccc(C2C=CC2)cc1 + ClCl = Nc1ccc(C2C=CC2)cc1Cl + Cl: chlorination of the aromatic ring | -30.9 | -30.1 | 22.1
Nc1ccc(C2C=CC2)cc1 + Cl = Nc1ccc(C2CC(Cl)C2)cc1: addition of hydrogen chloride to the C=C bond | -20.8 | -9.8 | 7.2
Nc1ccc(C2C=CC2)cc1 + ClCl = Nc1ccc(C2C=CC2)c(Cl)c1 + Cl: chlorination of the aromatic ring | -30.2 | -29.5 | 21.6
Nc1ccc(C2C=CC2)cc1 + O = Nc1ccc(C2CC(O)C2)cc1: addition of water to the C=C bond | -15.4 | -4.0 | 2.9
O=C1C(Cl)CCC1Oc1ccccc1 + CO = COC1(O)C(Cl)CCC1Oc1ccccc1: addition of methanol to the carbonyl group | -15.1 | -1.7 | 1.3
O=C1C(Cl)CCC1Oc1ccccc1 + C#N = N#CC1(O)C(Cl)CCC1Oc1ccccc1: addition of hydrogen cyanide to the carbonyl group | -15.7 | -4.6 | 3.3
O=C1C(Cl)CCC1Oc1ccccc1 + [H][H] = OC1C(Cl)CCC1Oc1ccccc1: hydrogenation of the C=O bond | -21.2 | -12.5 | 9.2
O=C1C(Cl)CCC1Oc1ccccc1 + CN = CN=C1C(Cl)CCC1Oc1ccccc1 + O: imine formation with methylamine | -5.2 | -3.6 | 2.7
O=C1C(Cl)CCC1Oc1ccccc1 + ClCl = O=C1C(Oc2ccccc2)CCC1(Cl)Cl + Cl: chlorination of a saturated carbon | -26.2 | -25.3 | 18.5
O=C1C(Cl)CCC1Oc1ccccc1 + O = OC1(O)C(Cl)CCC1Oc1ccccc1: hydration of the carbonyl group | -10.1 | 1.5 | -1.1
O=C1C(Cl)CCC1Oc1ccccc1 + ClCl = O=C1C(Cl)CC(Cl)C1Oc1ccccc1 + Cl: chlorination of a saturated carbon | -28.4 | -27.8 | 20.4
O=C1C(Cl)CCC1Oc1ccccc1 + NO = ON=C1C(Cl)CCC1Oc1ccccc1 + O: oxime formation | -12.4 | -10.7 | 7.8